Calculated enthalpies of isomers (gas phase, 298.15 K, ±0.012 eV)

**C12H17N5O5**

isomer: relative enthalpy (eV)
- CN1C[C@H](OC(=O)c2nc(NO)ccc2/C=N\O)C[C@H]1NO: 0.224
- CN1C[C@H](OC(=O)c2nc(NO)ccc2/C=N\O)C[C@@H]1NO: 0.161
- CN1C[C@H](OC(=O)c2nc(NO)ccc2/C=N/O)C[C@H]1NO: 0.147
- CN1C[C@H](OC(=O)c2nc(NO)ccc2/C=N/O)C[C@@H]1NO: 0.000

**C12H16O2**

- C=C[C@H](C#CC)C[C@H](C=C)C(=O)OC: 0.016
- C=C[C@H](C#CC)C[C@@H](C=C)C(=O)OC: 0.000